## Reaction energies (computed, gas phase, 298.15 K, from a machine-learned potential, ±3 kJ/mol)

{"reaction": "CN1CCN(N)CC1 + ClCl (chlorine) → CN1CCN(N)CC1Cl + Cl (hydrogen chloride)", "type": "chlorination of a saturated carbon", "reaction_enthalpy_kj_per_mol": -144}
{"reaction": "CN1CCN(N)CC1 + ClCl (chlorine) → NN1CCN(CCl)CC1 + Cl (hydrogen chloride)", "type": "chlorination of a saturated carbon", "reaction_enthalpy_kj_per_mol": -132}
{"reaction": "COOCC=CCF + C=CC=C (1,3-butadiene) → COOCC1CC=CCC1CF", "type": "Diels-Alder reaction with 1,3-butadiene", "reaction_enthalpy_kj_per_mol": -170}
{"reaction": "COOCC=CCF + Br (hydrogen bromide) → COOCC(Br)CCF", "type": "addition of hydrogen bromide to the C=C bond", "reaction_enthalpy_kj_per_mol": -82}